## Reaction enthalpies from bond strengths, calculated (isolated molecules, 298.15 K, bond dissociation enthalpies in kcal/mol, ±0.6 kcal/mol)

CC(C)N1CC(C(=O)O)CC1=O + water (O) → CC(C)N1CC(O)CC1=O + formic acid (O=CO): ΔH 16.0 kcal/mol
  broken: C-C in CC(C)N1CC(C(=O)O)CC1=O 89.7, O-H in water (O) 118.6
  formed: C-O in CC(C)N1CC(O)CC1=O 93.9, C-H in formic acid (O=CO) 98.4

CC(C)N1CC(Cc2ccccc2)CC1=O + hydrogen fluoride (F) → O=C1CC(Cc2ccccc2)CN1F + propane (CCC): ΔH 62.2 kcal/mol
  broken: N-C in CC(C)N1CC(Cc2ccccc2)CC1=O 94.9, F-H in hydrogen fluoride (F) 136.3
  formed: N-F in O=C1CC(Cc2ccccc2)CN1F 70.6, C-H in propane (CCC) 98.4